Geometry of COc1ccc(CSCc2ccc(Cl)cc2)cc1, C15H15ClOS, calculated (isolated molecules, Å, at the energy minimum):

33
COc1ccc(CSCc2ccc(Cl)cc2)cc1
H 0.7138 -2.3384 -2.2223
C 1.3181 0.6669 -0.8120
H 1.2567 0.7106 -3.6969
H 2.5764 -1.2748 3.8852
H 0.1667 -0.6689 -3.7354
H 3.2402 -0.0902 2.7402
C 1.7056 0.2541 0.4578
O 2.0550 -1.6153 1.9784
H -1.4702 -1.3557 2.0800
H -3.0840 0.9759 -2.4433
H -2.0027 2.7511 -0.6180
C 0.9458 -0.2488 -1.7906
H -2.1711 -0.5254 -2.4744
C -2.1402 0.5149 -2.1503
C 0.9956 -1.6064 -1.4752
C 2.3626 -0.6844 3.0007
C -1.9095 1.8491 -0.0272
C 0.4691 0.1957 -3.1445
H -1.8388 -1.5139 -0.3610
C -1.6076 -0.4631 1.4872
C 1.7280 -1.1068 0.7617
H -1.6698 2.9100 1.8312
H 1.5175 -0.0233 3.1997
C -1.8163 -0.5421 0.1137
H 1.4126 -3.0890 0.0342
S -0.8933 1.3957 -3.1331
H 1.2670 1.7259 -1.0298
Cl -1.2575 0.9015 3.7925
C -1.5525 0.7849 2.0864
C -1.9543 0.6058 -0.6595
C -1.7115 1.9480 1.3421
C 1.3849 -2.0380 -0.2164
H 1.9637 0.9945 1.1991

Rotational constants (GHz): 0.481, 0.313, 0.219